# Calculated isomers (gas phase, 298.15 K)

## C8H16O2 (±0.5 kcal/mol)

isomer: enthalpy above the lowest of these (kcal/mol)
COC/C=C(\O)CC(C)C: 33.5
OCCOC1CCCCC1: 21.5
CCCOC(=O)CC(C)C: 3.3
C=CC[C@H](O)[C@H](O)C(C)C: 27.6
CCCC(C)(C)OC(C)=O: 0.0
CC(C)(C)O[C@H]1CCCO1: 20.7
OCC[C@H](O)CC1CCC1: 37.3
COC[C@H]1CC[C@H](CO)C1: 31.1

## C11H10ClFO2 (±0.2 kcal/mol)

O=C(/C=C/CCl)OCc1ccc(F)cc1: 0.0
O=C(/C=C\CCl)OCc1ccc(F)cc1: 1.4

## C16H26N4O3S (±1 kcal/mol)

CS(=O)(=O)[C@]1(Nc2cnc(CN)c(NO)c2)CC[C@H]2CCC[C@@H]2C1: 0.0
C[C@H](c1ccncc1)[C@H]1CCC[C@@H]1NS(=O)(=O)[C@@]1(NO)CCCN1: 5.1
COCN(CCCc1cnon1)[C@H]1[C@H]2CC[C@H]2[C@H](S)C[C@@H]1C(N)=O: 31.0

## C4H3NO2 (±0.3 kcal/mol)

N#C/C=C/C(=O)O: 0.0
N#CCC(=O)C=O: 16.9

## C8H17N (±0.19 kcal/mol)

CC(C)[C@H]1CC[C@H]1CN: 1.6
CC(C)[C@H]1CC[C@@H]1CN: 0.0

## C8H15ClN2O (±0.5 kcal/mol)

CCN[C@H]1C[C@H](Cl)[C@@H](C(N)=O)C1: 7.2
CC(C)[C@H]1C[C@@H](C(N)=O)[C@H](Cl)N1: 0.0
N[C@H]1CC[C@@H](C=O)NCC[C@@H]1Cl: 33.3
CN(C)[C@H]1CC[C@@H](Cl)[C@@H]1C(N)=O: 12.7